## Effects of one substituent (computed, gas phase, 298.15 K, machine-learned potential, ±2 kJ/mol)

### Bond dissociation enthalpy

substituent: molecule; product; bond dissociation enthalpy (kJ/mol)
difluoromethyl: N#CC(N)(CCF)C(F)F; N#CC([NH])(CCF)C(F)F + [H]; 440
methoxy: COC(N)(C#N)CCF; COC([NH])(C#N)CCF + [H]; 430
H: N#CC(N)CCF; N#CC([NH])CCF + [H]; 429
hydroxymethyl: N#CC(N)(CO)CCF; N#CC([NH])(CO)CCF + [H]; 434
isopropyl: CC(C)C(N)(C#N)CCF; CC(C)C([NH])(C#N)CCF + [H]; 429
formyl: N#CC(N)(C=O)CCF; N#CC([NH])(C=O)CCF + [H]; 433

### Deprotonation enthalpy

substituent: molecule; product; deprotonation enthalpy (kJ/mol)
methoxycarbonyl: COC(=O)COC(=O)C(N)S(C)(=O)=O; COC(=O)[CH-]OC(=O)C(N)S(C)(=O)=O; 1475
carboxy: CS(=O)(=O)C(N)C(=O)OCC(=O)O; CS(=O)(=O)C(N)C(=O)O[CH-]C(=O)O; 1464
carbamoyl: CS(=O)(=O)C(N)C(=O)OCC(N)=O; CS(=O)(=O)C(N)C(=O)O[CH-]C(N)=O; 1506
nitro: CS(=O)(=O)C(N)C(=O)OC[N+](=O)[O-]; CS(=O)(=O)C(N)C(=O)O[CH-][N+](=O)[O-]; 1423
methylsulfonyl: CS(=O)(=O)COC(=O)C(N)S(C)(=O)=O; CS(=O)(=O)[CH-]OC(=O)C(N)S(C)(=O)=O; 1490
formyl: CS(=O)(=O)C(N)C(=O)OCC=O; CS(=O)(=O)C(N)C(=O)O[CH-]C=O; 1436
acetyl: CC(=O)COC(=O)C(N)S(C)(=O)=O; CC(=O)[CH-]OC(=O)C(N)S(C)(=O)=O; 1456
cyano: CS(=O)(=O)C(N)C(=O)OCC#N; CS(=O)(=O)C(N)C(=O)O[CH-]C#N; 1474

ethynyl: C#Cc1nc2ccc(-c3ccccc3)cc2[nH]1; C#Cc1nc2ccc(-c3ccccc3)cc2[n-]1; 1392
cyclopropyl: c1ccc(-c2ccc3nc(C4CC4)[nH]c3c2)cc1; c1ccc(-c2ccc3nc(C4CC4)[n-]c3c2)cc1; 1411
cyano: N#Cc1nc2ccc(-c3ccccc3)cc2[nH]1; N#Cc1nc2ccc(-c3ccccc3)cc2[n-]1; 1347
isopropyl: CC(C)c1nc2ccc(-c3ccccc3)cc2[nH]1; CC(C)c1nc2ccc(-c3ccccc3)cc2[n-]1; 1412
carbamoyl: NC(=O)c1nc2ccc(-c3ccccc3)cc2[nH]1; NC(=O)c1nc2ccc(-c3ccccc3)cc2[n-]1; 1403
dimethylamino: CN(C)c1nc2ccc(-c3ccccc3)cc2[nH]1; CN(C)c1nc2ccc(-c3ccccc3)cc2[n-]1; 1406
hydroxymethyl: OCc1nc2ccc(-c3ccccc3)cc2[nH]1; OCc1nc2ccc(-c3ccccc3)cc2[n-]1; 1386
methylthio: CSc1nc2ccc(-c3ccccc3)cc2[nH]1; CSc1nc2ccc(-c3ccccc3)cc2[n-]1; 1398
bromo: Brc1nc2ccc(-c3ccccc3)cc2[nH]1; Brc1nc2ccc(-c3ccccc3)cc2[n-]1; 1374
ethyl: CCc1nc2ccc(-c3ccccc3)cc2[nH]1; CCc1nc2ccc(-c3ccccc3)cc2[n-]1; 1414
methyl: Cc1nc2ccc(-c3ccccc3)cc2[nH]1; Cc1nc2ccc(-c3ccccc3)cc2[n-]1; 1417
fluoro: Fc1nc2ccc(-c3ccccc3)cc2[nH]1; Fc1nc2ccc(-c3ccccc3)cc2[n-]1; 1373